# Calculated enthalpies of homolysis (isolated molecules, 298.15 K, some bonds left out, ±0.02 eV)

## CCc1ccc(C(C)(C)C)c(C(C)C)c1

bond,radicals formed,enthalpy of homolysis (eV)
C-H,CCc1[c]cc(C(C)(C)C)c(C(C)C)c1 + hydrogen atom ([H]),4.873
C-H,CCc1[c]c(C(C)C)c(C(C)(C)C)cc1 + hydrogen atom ([H]),4.795
C-H,CCc1c[c]c(C(C)(C)C)c(C(C)C)c1 + hydrogen atom ([H]),4.743
C-C,ethyl radical ([CH2]C) + CC(C)c1c[c]ccc1C(C)(C)C,4.439
C-H,[CH2]Cc1ccc(C(C)(C)C)c(C(C)C)c1 + hydrogen atom ([H]),4.408
C-H,[CH2]C(C)c1cc(CC)ccc1C(C)(C)C + hydrogen atom ([H]),4.393
C-H,[CH2]C(C)(C)c1ccc(CC)cc1C(C)C + hydrogen atom ([H]),4.313
C-H,CCc1ccc(C(C)(C)C)c([C](C)C)c1 + hydrogen atom ([H]),4.070
C-C,CCc1c[c]c(C(C)(C)C)cc1 + isopropyl radical (C[CH]C),4.037
C-C,CCc1cc[c]c(C(C)C)c1 + tert-butyl radical (C[C](C)C),3.973
C-H,C[CH]c1ccc(C(C)(C)C)c(C(C)C)c1 + hydrogen atom ([H]),3.791
C-C,methyl radical ([CH3]) + [CH2]c1ccc(C(C)(C)C)c(C(C)C)c1,3.362
C-C,C[CH]c1cc(CC)ccc1C(C)(C)C + methyl radical ([CH3]),3.304
C-C,CCc1ccc([C](C)C)c(C(C)C)c1 + methyl radical ([CH3]),3.300

## N#CCNC(=O)C(N)O

bond,radicals formed,enthalpy of homolysis (eV)
N-H,N#CC[N]C(=O)C(N)O + hydrogen atom ([H]),4.880
C-C,[C]#N + [CH2]NC(=O)C(N)O,4.747
O-H,N#CCNC(=O)C(N)[O] + hydrogen atom ([H]),4.729
N-H,N#CCNC(=O)C([NH])O + hydrogen atom ([H]),4.473
C-N,N#CC[NH] + NC(O)[C]=O,4.457
C-O,N#CCNC(=O)[CH]N + hydroxyl radical ([OH]),3.854
C-N,[CH2]C#N + [NH]C(=O)C(N)O,3.852
C-C,N#CCN[C]=O + N[CH]O,3.848
C-H,N#C[CH]NC(=O)C(N)O + hydrogen atom ([H]),3.682
C-H,N#CCNC(=O)[C](N)O + hydrogen atom ([H]),3.643
C-N,N#CCNC(=O)[CH]O + amino radical ([NH2]),3.474

## CNC1CCC1N(C)C

bond,radicals formed,enthalpy of homolysis (eV)
C-H,CNC1C[CH]C1N(C)C + hydrogen atom ([H]),4.441
C-H,CNC1[CH]CC1N(C)C + hydrogen atom ([H]),4.377
N-H,C[N]C1CCC1N(C)C + hydrogen atom ([H]),4.065
C-H,CN[C]1CCC1N(C)C + hydrogen atom ([H]),4.043
C-H,[CH2]N(C)C1CCC1NC + hydrogen atom ([H]),4.033
C-H,[CH2]NC1CCC1N(C)C + hydrogen atom ([H]),4.007
C-H,CNC1CC[C]1N(C)C + hydrogen atom ([H]),3.970
C-N,C[NH] + CN(C)C1[CH]CC1,3.771
C-N,CNC1[CH]CC1 + C[N]C,3.622
C-N,methyl radical ([CH3]) + CN(C)C1CCC1[NH],3.513
C-N,C[N]C1CCC1NC + methyl radical ([CH3]),3.421

## NC(=O)c1cc(O)c(Br)o1

bond,radicals formed,enthalpy of homolysis (eV)
C-H,NC(=O)c1[c]c(O)c(Br)o1 + hydrogen atom ([H]),5.310
C-O,NC(=O)c1c[c]c(Br)o1 + hydroxyl radical ([OH]),5.021
N-H,[NH]C(=O)c1cc(O)c(Br)o1 + hydrogen atom ([H]),4.917
C-C,N[C]=O + Oc1c[c]oc1Br,4.782
C-N,amino radical ([NH2]) + O=[C]c1cc(O)c(Br)o1,4.370
C-Br,NC(=O)c1cc(O)[c]o1 + bromine atom ([Br]),3.820
O-H,NC(=O)c1cc([O])c(Br)o1 + hydrogen atom ([H]),3.576

## CC(C)(C)CC(=O)C(=O)O

bond,radicals formed,enthalpy of homolysis (eV)
C-O,CC(C)(C)CC(=O)[C]=O + hydroxyl radical ([OH]),4.654
C-H,[CH2]C(C)(C)CC(=O)C(=O)O + hydrogen atom ([H]),4.426
C-H,CC(C)(C)[CH]C(=O)C(=O)O + hydrogen atom ([H]),3.905
C-C,[CH2]C(C)(C)C + O=[C]C(=O)O,3.820
C-C,methyl radical ([CH3]) + C[C](C)CC(=O)C(=O)O,3.714
C-C,CC(C)(C)C[C]=O + O=[C]O,3.481
C-C,tert-butyl radical (C[C](C)C) + [CH2]C(=O)C(=O)O,3.438

## Cc1ccc(C(=O)OC2CCCC3(B(O)O)CCSCCC3C2)s1

bond,radicals formed,enthalpy of homolysis (eV)
B-O,Cc1ccc(C(=O)OC2CCCC3([B]O)CCSCCC3C2)s1 + hydroxyl radical ([OH]),6.490
C-H,Cc1c[c]c(C(=O)OC2CCCC3(B(O)O)CCSCCC3C2)s1 + hydrogen atom ([H]),5.070
C-H,Cc1[c]cc(C(=O)OC2CCCC3(B(O)O)CCSCCC3C2)s1 + hydrogen atom ([H]),5.013
O-H,Cc1ccc(C(=O)OC2CCCC3(B([O])O)CCSCCC3C2)s1 + hydrogen atom ([H]),4.901
C-C,Cc1cc[c]s1 + O=[C]OC1CCCC2(B(O)O)CCSCCC2C1,4.870
C-C,methyl radical ([CH3]) + O=C(OC1CCCC2(B(O)O)CCSCCC2C1)c1cc[c]s1,4.688
C-O,Cc1ccc([C]=O)s1 + [O]C1CCCC2(B(O)O)CCSCCC2C1,4.345
C-H,Cc1ccc(C(=O)OC2[CH]CCC3(B(O)O)CCSCCC3C2)s1 + hydrogen atom ([H]),4.334
C-H,Cc1ccc(C(=O)O[C]2CCCC3(B(O)O)CCSCCC3C2)s1 + hydrogen atom ([H]),4.289
C-H,Cc1ccc(C(=O)OC2[CH]C3CCSCCC3(B(O)O)CCC2)s1 + hydrogen atom ([H]),4.243
C-H,Cc1ccc(C(=O)OC2C[CH]CC3(B(O)O)CCSCCC3C2)s1 + hydrogen atom ([H]),4.196
C-H,Cc1ccc(C(=O)OC2CC[CH]C3(B(O)O)CCSCCC3C2)s1 + hydrogen atom ([H]),4.191
C-H,Cc1ccc(C(=O)OC2CCCC3(B(O)O)CCSC[CH]C3C2)s1 + hydrogen atom ([H]),4.147
C-H,Cc1ccc(C(=O)OC2CCCC3(B(O)O)[CH]CSCCC3C2)s1 + hydrogen atom ([H]),4.142
C-H,Cc1ccc(C(=O)OC2CCCC3(B(O)O)CCS[CH]CC3C2)s1 + hydrogen atom ([H]),4.097
C-H,Cc1ccc(C(=O)OC2CCCC3(B(O)O)CCSCC[C]3C2)s1 + hydrogen atom ([H]),4.037
C-O,Cc1ccc(C([O])=O)s1 + OB(O)C12CCC[CH]CC1CCSCC2,3.983
C-H,Cc1ccc(C(=O)OC2CCCC3(B(O)O)C[CH]SCCC3C2)s1 + hydrogen atom ([H]),3.977
C-B,Cc1ccc(C(=O)OC2CCC[C]3CCSCCC3C2)s1 + O[B]O,3.930
C-H,[CH2]c1ccc(C(=O)OC2CCCC3(B(O)O)CCSCCC3C2)s1 + hydrogen atom ([H]),3.735

## CS(=O)(=O)C1COC(=O)C1

bond,radicals formed,enthalpy of homolysis (eV)
C-H,[CH2]S(=O)(=O)C1COC(=O)C1 + hydrogen atom ([H]),4.553
C-H,CS(=O)(=O)[C]1COC(=O)C1 + hydrogen atom ([H]),4.298
C-H,CS(=O)(=O)C1[CH]OC(=O)C1 + hydrogen atom ([H]),4.161
C-H,CS(=O)(=O)C1[CH]C(=O)OC1 + hydrogen atom ([H]),4.123
C-S,methyl radical ([CH3]) + O=C1CC([S](=O)=O)CO1,3.174
C-S,C[S](=O)=O + O=C1C[CH]CO1,2.987